Conformers of NN[C@]12S[C@H]1NCCC[C@@H]2C#CC1CCC1 (computed, isolated molecules, atoms numbered as in the SMILES, hydrogens last, ±0.004 eV)

conformer	shape	ΔE (eV)
1	H17-N1-N2-C3 164°; N1-N2-C3-S4 42°	0.000
2	H17-N1-N2-C3 -38°; N1-N2-C3-S4 -69°	0.023
3	H17-N1-N2-C3 -32°; N1-N2-C3-S4 139°	0.067
4	H17-N1-N2-C3 -97°; N1-N2-C3-S4 -84°	0.068
5	H17-N1-N2-C3 -76°; N1-N2-C3-S4 -62°	0.090